Heats of reaction (computed, gas phase, 298.15 K, from a machine-learned potential, ±0.03 eV)

| reaction | type | ΔH (eV) | Gibbs energy of reaction (eV) |
| --- | --- | --- | --- |
| C[Si](C)(C)c1ccc([SiH3])[nH]1 + nitric acid (O[N+](=O)[O-]) ⇌ C[Si](C)(C)c1[nH]c([SiH3])cc1[N+](=O)[O-] + water (O) | nitration of the aromatic ring with nitric acid | -1.471 | -1.382 |
| C[Si](C)(C)c1ccc([SiH3])[nH]1 + chlorine (ClCl) ⇌ C[Si](C)(C)c1cc(Cl)c([SiH3])[nH]1 + hydrogen chloride (Cl) | chlorination of the aromatic ring | -1.248 | -1.220 |
| C[Si](C)(C)c1ccc([SiH3])[nH]1 + chlorine (ClCl) ⇌ C[Si](C)(C)c1[nH]c([SiH3])cc1Cl + hydrogen chloride (Cl) | chlorination of the aromatic ring | -1.269 | -1.237 |
| C[Si](C)(C)c1ccc([SiH3])[nH]1 + chlorine (ClCl) ⇌ C[Si](C)(CCl)c1ccc([SiH3])[nH]1 + hydrogen chloride (Cl) | chlorination of a saturated carbon | -1.179 | -1.145 |